Calculated bond lengths and angles (gas phase, atoms numbered as in the SMILES, hydrogens last):

**N[C@@]1(O)N[C@H]1C(=O)N[C@@H]1CNCO1**

{"bond": "N1-C2", "length_angstrom": 1.420}
{"bond": "C2-O3", "length_angstrom": 1.382}
{"bond": "C2-N4", "length_angstrom": 1.449}
{"bond": "N4-C5", "length_angstrom": 1.493}
{"bond": "C5-C6", "length_angstrom": 1.498}
{"bond": "C6=O7", "length_angstrom": 1.219}
{"bond": "C6-N8", "length_angstrom": 1.357}
{"bond": "N8-C9", "length_angstrom": 1.444}
{"bond": "C9-C10", "length_angstrom": 1.548}
{"bond": "C10-N11", "length_angstrom": 1.462}
{"bond": "N11-C12", "length_angstrom": 1.440}
{"bond": "C12-O13", "length_angstrom": 1.443}
{"bond": "C5-C2", "length_angstrom": 1.479}
{"bond": "O13-C9", "length_angstrom": 1.416}

{"angle": "N1-C2-O3", "value_degrees": 112.2}
{"angle": "N1-C2-N4", "value_degrees": 115.8}
{"angle": "N1-C2-C5", "value_degrees": 125.9}
{"angle": "O3-C2-N4", "value_degrees": 118.3}
{"angle": "O3-C2-C5", "value_degrees": 114.4}
{"angle": "N4-C2-C5", "value_degrees": 61.3}
{"angle": "C2-N4-C5", "value_degrees": 60.3}
{"angle": "N4-C5-C6", "value_degrees": 116.4}
{"angle": "N4-C5-C2", "value_degrees": 58.3}
{"angle": "C6-C5-C2", "value_degrees": 119.1}
{"angle": "C5-C6-O7", "value_degrees": 120.6}
{"angle": "C5-C6-N8", "value_degrees": 114.2}
{"angle": "O7-C6-N8", "value_degrees": 125.2}
{"angle": "C6-N8-C9", "value_degrees": 123.9}

**COc1ccc(BCc2ccc(N)cc2)cc1**

{"bond": "C1-O2", "length_angstrom": 1.416}
{"bond": "O2-C3", "length_angstrom": 1.354}
{"bond": "C3:C4", "length_angstrom": 1.393}
{"bond": "C4:C5", "length_angstrom": 1.391}
{"bond": "C5:C6", "length_angstrom": 1.400}
{"bond": "C6-B7", "length_angstrom": 1.541}
{"bond": "B7-C8", "length_angstrom": 1.570}
{"bond": "C8-C9", "length_angstrom": 1.516}
{"bond": "C9:C10", "length_angstrom": 1.396}
{"bond": "C10:C11", "length_angstrom": 1.388}
{"bond": "C11:C12", "length_angstrom": 1.396}
{"bond": "C12-N13", "length_angstrom": 1.400}
{"bond": "C12:C14", "length_angstrom": 1.395}
{"bond": "C14:C15", "length_angstrom": 1.389}
{"bond": "C6:C16", "length_angstrom": 1.409}
{"bond": "C16:C17", "length_angstrom": 1.380}
{"bond": "C17:C3", "length_angstrom": 1.399}
{"bond": "C15:C9", "length_angstrom": 1.396}

{"angle": "C1-O2-C3", "value_degrees": 117.2}
{"angle": "O2-C3-C4", "value_degrees": 124.3}
{"angle": "O2-C3-C17", "value_degrees": 115.6}
{"angle": "C4-C3-C17", "value_degrees": 120.1}
{"angle": "C3-C4-C5", "value_degrees": 119.0}
{"angle": "C4-C5-C6", "value_degrees": 122.5}
{"angle": "C5-C6-B7", "value_degrees": 120.0}
{"angle": "C5-C6-C16", "value_degrees": 116.7}
{"angle": "B7-C6-C16", "value_degrees": 123.3}
{"angle": "C6-B7-C8", "value_degrees": 124.2}
{"angle": "B7-C8-C9", "value_degrees": 101.5}
{"angle": "C8-C9-C10", "value_degrees": 121.3}
{"angle": "C8-C9-C15", "value_degrees": 121.1}
{"angle": "C10-C9-C15", "value_degrees": 117.6}

**O=[N+]([O-])c1ccc(-c2cccc(CF)c2)cc1**

{"bond": "O1=N2", "length_angstrom": 1.222}
{"bond": "N2-O3", "length_angstrom": 1.222}
{"bond": "N2-C4", "length_angstrom": 1.467}
{"bond": "C4:C5", "length_angstrom": 1.386}
{"bond": "C5:C6", "length_angstrom": 1.387}
{"bond": "C6:C7", "length_angstrom": 1.398}
{"bond": "C7-C8", "length_angstrom": 1.478}
{"bond": "C8:C9", "length_angstrom": 1.395}
{"bond": "C9:C10", "length_angstrom": 1.390}
{"bond": "C10:C11", "length_angstrom": 1.388}
{"bond": "C11:C12", "length_angstrom": 1.394}
{"bond": "C12-C13", "length_angstrom": 1.502}
{"bond": "C13-F14", "length_angstrom": 1.382}
{"bond": "C12:C15", "length_angstrom": 1.388}
{"bond": "C7:C16", "length_angstrom": 1.398}
{"bond": "C16:C17", "length_angstrom": 1.387}
{"bond": "C17:C4", "length_angstrom": 1.386}
{"bond": "C15:C8", "length_angstrom": 1.399}

{"angle": "O1-N2-O3", "value_degrees": 124.8}
{"angle": "O1-N2-C4", "value_degrees": 117.6}
{"angle": "O3-N2-C4", "value_degrees": 117.6}
{"angle": "N2-C4-C5", "value_degrees": 118.9}
{"angle": "N2-C4-C17", "value_degrees": 118.9}
{"angle": "C5-C4-C17", "value_degrees": 122.2}
{"angle": "C4-C5-C6", "value_degrees": 118.5}
{"angle": "C5-C6-C7", "value_degrees": 121.0}
{"angle": "C6-C7-C8", "value_degrees": 120.7}
{"angle": "C6-C7-C16", "value_degrees": 118.8}
{"angle": "C8-C7-C16", "value_degrees": 120.6}
{"angle": "C7-C8-C9", "value_degrees": 120.6}
{"angle": "C7-C8-C15", "value_degrees": 120.3}
{"angle": "C9-C8-C15", "value_degrees": 119.1}

**O=C(COCc1ccccc1CO[C@@H]1CO1)c1ccnnc1**

{"bond": "O1=C2", "length_angstrom": 1.214}
{"bond": "C2-C3", "length_angstrom": 1.525}
{"bond": "C3-O4", "length_angstrom": 1.406}
{"bond": "O4-C5", "length_angstrom": 1.430}
{"bond": "C5-C6", "length_angstrom": 1.508}
{"bond": "C6:C7", "length_angstrom": 1.397}
{"bond": "C7:C8", "length_angstrom": 1.387}
{"bond": "C8:C9", "length_angstrom": 1.391}
{"bond": "C9:C10", "length_angstrom": 1.389}
{"bond": "C10:C11", "length_angstrom": 1.396}
{"bond": "C11-C12", "length_angstrom": 1.500}
{"bond": "C12-O13", "length_angstrom": 1.431}
{"bond": "O13-C14", "length_angstrom": 1.372}
{"bond": "C14-C15", "length_angstrom": 1.450}
{"bond": "C15-O16", "length_angstrom": 1.443}
{"bond": "C2-C17", "length_angstrom": 1.493}
{"bond": "C17:C18", "length_angstrom": 1.379}
{"bond": "C18:C19", "length_angstrom": 1.391}
{"bond": "C19:N20", "length_angstrom": 1.331}
{"bond": "N20:N21", "length_angstrom": 1.334}
{"bond": "N21:C22", "length_angstrom": 1.330}
{"bond": "C11:C6", "length_angstrom": 1.400}
{"bond": "O16-C14", "length_angstrom": 1.414}
{"bond": "C22:C17", "length_angstrom": 1.398}

{"angle": "O1-C2-C3", "value_degrees": 120.0}
{"angle": "O1-C2-C17", "value_degrees": 120.5}
{"angle": "C3-C2-C17", "value_degrees": 119.5}
{"angle": "C2-C3-O4", "value_degrees": 115.6}
{"angle": "C3-O4-C5", "value_degrees": 113.2}
{"angle": "O4-C5-C6", "value_degrees": 112.1}
{"angle": "C5-C6-C7", "value_degrees": 117.6}
{"angle": "C5-C6-C11", "value_degrees": 123.1}
{"angle": "C7-C6-C11", "value_degrees": 119.3}
{"angle": "C6-C7-C8", "value_degrees": 121.2}
{"angle": "C7-C8-C9", "value_degrees": 119.5}
{"angle": "C8-C9-C10", "value_degrees": 119.7}
{"angle": "C9-C10-C11", "value_degrees": 121.1}
{"angle": "C10-C11-C12", "value_degrees": 119.0}